Geometry (computed, isolated molecules, Å, at the energy minimum):

30
C11H11N3O5
H 4.4035 -1.8547 -2.5172
O 1.7863 2.8484 -0.2975
N -1.8426 -0.1509 3.1634
O 3.0493 -0.7128 -1.5620
H -3.9032 -0.6385 -0.0365
O 1.4692 -1.7119 -0.3222
C -1.9493 -0.1812 0.7716
C 3.5537 -2.0203 -1.8664
C -1.6007 0.7457 -1.5642
O -0.6739 0.8940 -2.5343
C 1.9937 -0.7122 -0.7574
H -0.6614 -0.9581 -0.7496
C -1.2720 -0.0095 1.9731
C -3.1413 -0.4700 3.1148
C 0.1626 0.7909 0.2621
H 0.7859 -0.5498 1.8774
N -3.8951 -0.6504 2.0317
H -0.1039 1.8465 0.2435
C 1.4900 0.6543 -0.4187
H 3.8570 -2.5278 -0.9550
H -3.6381 -0.5918 4.0679
C 0.1684 0.3391 1.7406
H -1.0993 1.3834 -3.2501
H 2.4868 3.4491 -0.5632
C -1.0186 0.0088 -0.3894
N 2.2931 1.6166 -0.6864
H 2.7910 -2.6097 -2.3678
C -3.2915 -0.5053 0.8452
O -2.7239 1.1602 -1.6641
H 0.5243 1.1182 2.4107

Structure: COC(=O)/C(=N/O)[C@@H]1Cc2ncncc2[C@H]1C(=O)O

30
C11H11N3O5
H 2.7952 -1.6448 3.1871
C 0.0276 -0.5929 -0.4825
C 2.1207 -0.4428 0.9808
H -0.5409 3.2131 1.6642
N -3.0393 -0.2002 -2.3969
H -0.8720 -0.1380 1.4915
N 2.1683 -0.1139 -1.4465
C -2.1714 0.2430 -0.2137
O 3.5246 0.0686 -1.1768
O 2.9377 -1.4815 1.1193
H -5.0802 0.0337 -2.5265
O 0.2605 2.2903 -0.2654
O 1.8411 0.3373 1.8571
N -4.4935 0.4510 -0.6043
H -0.1652 -1.6282 -0.1807
H 4.1816 -0.7137 2.5905
O -0.8397 2.2951 1.6912
C 3.5543 -1.5825 2.4123
C -0.8329 0.2713 0.4848
C -2.0208 -0.1192 -1.5498
C -4.2302 0.0951 -1.8605
C -3.4470 0.5320 0.2279
C 1.5062 -0.3744 -0.3894
H 3.8729 0.3160 -2.0363
C -0.3745 1.7099 0.5736
H -0.1398 0.4768 -2.3681
C -0.5830 -0.3906 -1.8788
H -0.4555 -1.2514 -2.5302
H -3.6534 0.8282 1.2489
H 4.1485 -2.4871 2.3770

Structure: COC(=O)/C(=N\O)[C@@H]1Cc2ncncc2[C@@H]1C(=O)O

30
C11H11N3O5
N 1.7587 4.1390 0.3617
C 2.7266 3.7017 -0.4411
H 3.4628 4.4336 -0.7444
O -1.7846 -2.6541 -0.6980
H -0.1485 -0.0511 -1.4197
O -2.2028 0.6606 -0.3613
C 0.9031 1.9346 0.2966
O -1.8239 1.7915 1.5357
C 0.4909 -0.2549 -0.5560
C 0.0338 0.7270 0.5542
C -3.1429 -2.9631 -0.3470
H 0.0522 3.5913 1.3961
H 1.6981 -4.2814 0.1216
H -3.5801 -3.3902 -1.2411
H -3.1626 -3.6746 0.4735
N 1.2745 -2.5002 -0.2099
C -1.0827 -2.0948 0.2778
O -1.4846 -1.8708 1.3915
H 2.1973 -0.0417 -1.9333
C 1.9361 0.1409 -0.8944
O 0.8791 -3.7842 0.1777
C 0.2912 -1.6900 -0.1806
H 2.6467 -0.4085 -0.2748
H -3.6607 -2.0528 -0.0575
C 1.9678 1.5952 -0.5336
H -2.7733 1.9411 1.4383
C -1.4440 1.0288 0.4961
H 0.2372 0.3229 1.5494
C 0.8381 3.2420 0.7397
N 2.8964 2.4623 -0.9172

Structure: COC(=O)/C(=N\O)[C@@H]1Cc2ncncc2[C@H]1C(=O)O

17
C5H9NO2
H -0.0429 -1.0628 -2.2271
H -0.0130 -1.5547 1.3157
H 0.7402 -1.9664 -0.9418
C 1.1481 0.1494 -0.9312
C -1.0261 -0.9241 -0.3263
H 2.1521 -0.0394 -1.3019
H -2.0276 0.5342 1.0303
H 0.7552 1.0434 -1.4175
N -0.9819 -1.3553 1.0808
H 0.3338 0.9749 2.1046
O 1.2916 0.4033 0.4674
C 0.1194 0.9332 1.0345
H 0.5444 2.7953 0.7863
C 0.2265 -1.0308 -1.1709
C -1.0859 0.0725 0.7697
O -0.1789 2.2138 0.5400
H -1.9551 -1.1867 -0.8127

Structure: O[C@@H]1OCC[C@H]2N[C@@H]12